## Calculated bond dissociation enthalpy by substituent (isolated molecules, 298.15 K, ±0.5 kcal/mol)

substituent: molecule | product | bond dissociation enthalpy (kcal/mol)
fluoro: Fc1ccc2cccc(C3CC3)c2c1 | Fc1[c]cc2cccc(C3CC3)c2c1 + [H] | 115.2
tert-butyl: CC(C)(C)c1ccc2cccc(C3CC3)c2c1 | CC(C)(C)c1[c]cc2cccc(C3CC3)c2c1 + [H] | 111.3
trifluoromethyl: FC(F)(F)c1ccc2cccc(C3CC3)c2c1 | FC(F)(F)c1[c]cc2cccc(C3CC3)c2c1 + [H] | 114.2
ethyl: CCc1ccc2cccc(C3CC3)c2c1 | CCc1[c]cc2cccc(C3CC3)c2c1 + [H] | 112.5
methylsulfonyl: CS(=O)(=O)c1ccc2cccc(C3CC3)c2c1 | CS(=O)(=O)c1[c]cc2cccc(C3CC3)c2c1 + [H] | 114.4
carboxy: O=C(O)c1ccc2cccc(C3CC3)c2c1 | O=C(O)c1[c]cc2cccc(C3CC3)c2c1 + [H] | 114.1
ethynyl: C#Cc1ccc2cccc(C3CC3)c2c1 | C#Cc1[c]cc2cccc(C3CC3)c2c1 + [H] | 114.0
methylthio: CSc1ccc2cccc(C3CC3)c2c1 | CSc1[c]cc2cccc(C3CC3)c2c1 + [H] | 113.4
H: c1ccc2c(C3CC3)cccc2c1 | [c]1ccc2c(C3CC3)cccc2c1 + [H] | 112.8
bromo: Brc1ccc2cccc(C3CC3)c2c1 | Brc1[c]cc2cccc(C3CC3)c2c1 + [H] | 114.2
acetyl: CC(=O)c1ccc2cccc(C3CC3)c2c1 | CC(=O)c1[c]cc2cccc(C3CC3)c2c1 + [H] | 112.5
cyclopropyl: c1cc(C2CC2)c2cc(C3CC3)ccc2c1 | [c]1cc2cccc(C3CC3)c2cc1C1CC1 + [H] | 112.0
chloro: Clc1ccc2cccc(C3CC3)c2c1 | Clc1[c]cc2cccc(C3CC3)c2c1 + [H] | 114.5
cyano: N#Cc1ccc2cccc(C3CC3)c2c1 | N#Cc1[c]cc2cccc(C3CC3)c2c1 + [H] | 114.6
amino: Nc1ccc2cccc(C3CC3)c2c1 | Nc1[c]cc2cccc(C3CC3)c2c1 + [H] | 113.1
acetoxy: CC(=O)Oc1ccc2cccc(C3CC3)c2c1 | CC(=O)Oc1[c]cc2cccc(C3CC3)c2c1 + [H] | 114.2
isopropyl: CC(C)c1ccc2cccc(C3CC3)c2c1 | CC(C)c1[c]cc2cccc(C3CC3)c2c1 + [H] | 112.0
carbamoyl: NC(=O)c1ccc2cccc(C3CC3)c2c1 | NC(=O)c1[c]cc2cccc(C3CC3)c2c1 + [H] | 111.0
aminomethyl: NCc1ccc2cccc(C3CC3)c2c1 | NCc1[c]cc2cccc(C3CC3)c2c1 + [H] | 112.5
methoxy: COc1ccc2cccc(C3CC3)c2c1 | COc1[c]cc2cccc(C3CC3)c2c1 + [H] | 114.0

propynyl: CC#CCC(N)(C#N)CCl | CC#CC[C](C#N)CCl + [NH2] | 79.2
chloro: N#CC(N)(CCl)CCl | N#C[C](CCl)CCl + [NH2] | 78.2
ethyl: CCCC(N)(C#N)CCl | CCC[C](C#N)CCl + [NH2] | 78.1
4-methylphenyl: Cc1ccc(CC(N)(C#N)CCl)cc1 | Cc1ccc(C[C](C#N)CCl)cc1 + [NH2] | 78.7
methoxycarbonyl: COC(=O)CC(N)(C#N)CCl | COC(=O)C[C](C#N)CCl + [NH2] | 77.7
H: CC(N)(C#N)CCl | C[C](C#N)CCl + [NH2] | 78.2
cyclopropyl: N#CC(N)(CCl)CC1CC1 | N#C[C](CCl)CC1CC1 + [NH2] | 78.6

methyl: CCNC(=O)C(N)CO | CC[NH] + NC([C]=O)CO | 99.9
methylthio: CSCNC(=O)C(N)CO | CSC[NH] + NC([C]=O)CO | 99.8
dimethylamino: CN(C)CNC(=O)C(N)CO | CN(C)C[NH] + NC([C]=O)CO | 100.4
acetamido: CC(=O)NCNC(=O)C(N)CO | CC(=O)NC[NH] + NC([C]=O)CO | 101.6
aminomethyl: NCCNC(=O)C(N)CO | [NH]CCN + NC([C]=O)CO | 100.5
acetyl: CC(=O)CNC(=O)C(N)CO | CC(=O)C[NH] + NC([C]=O)CO | 101.0
tert-butyl: CC(C)(C)CNC(=O)C(N)CO | CC(C)(C)C[NH] + NC([C]=O)CO | 100.4
ethynyl: C#CCNC(=O)C(N)CO | C#CC[NH] + NC([C]=O)CO | 99.6
trifluoromethyl: NC(CO)C(=O)NCC(F)(F)F | NC([C]=O)CO + [NH]CC(F)(F)F | 100.8
methoxycarbonyl: COC(=O)CNC(=O)C(N)CO | COC(=O)C[NH] + NC([C]=O)CO | 99.6
H: CNC(=O)C(N)CO | C[NH] + NC([C]=O)CO | 99.7
cyano: N#CCNC(=O)C(N)CO | N#CC[NH] + NC([C]=O)CO | 99.9
bromo: NC(CO)C(=O)NCBr | NC([C]=O)CO + [NH]CBr | 99.9
carbamoyl: NC(=O)CNC(=O)C(N)CO | [NH]CC(N)=O + NC([C]=O)CO | 99.2
hydroxy: NC(CO)C(=O)NCO | NC([C]=O)CO + [NH]CO | 100.5
benzyl: NC(CO)C(=O)NCCc1ccccc1 | NC([C]=O)CO + [NH]CCc1ccccc1 | 101.3
carboxy: NC(CO)C(=O)NCC(=O)O | NC([C]=O)CO + [NH]CC(=O)O | 99.2
nitro: NC(CO)C(=O)NC[N+](=O)[O-] | NC([C]=O)CO + [NH]C[N+](=O)[O-] | 99.6
acetoxy: CC(=O)OCNC(=O)C(N)CO | CC(=O)OC[NH] + NC([C]=O)CO | 99.5
ethyl: CCCNC(=O)C(N)CO | CCC[NH] + NC([C]=O)CO | 100.0